# Bond lengths and angles of CC(C)(C)/C=C\C=N/CCl (computed, isolated molecules, atoms numbered as in the SMILES, hydrogens last)

| bond | length (Å) |
| --- | --- |
| C1-C2 | 1.531 |
| C2-C3 | 1.532 |
| C2-C4 | 1.533 |
| C2-C5 | 1.517 |
| C5=C6 | 1.346 |
| C6-C7 | 1.460 |
| C7=N8 | 1.282 |
| N8-C9 | 1.442 |
| C9-Cl10 | 1.796 |

| angle | value (degrees) |
| --- | --- |
| C1-C2-C3 | 108.1 |
| C1-C2-C4 | 108.1 |
| C1-C2-C5 | 107.7 |
| C3-C2-C4 | 110.4 |
| C3-C2-C5 | 111.4 |
| C4-C2-C5 | 111.0 |
| C2-C5-C6 | 130.2 |
| C5-C6-C7 | 126.0 |
| C6-C7-N8 | 127.8 |
| C7-N8-C9 | 118.4 |
| N8-C9-Cl10 | 111.9 |